Distorted molecules: computed positions (Å) and forces (eV/Å, ±0.009); atoms in the order of the SMILES, hydrogens last

# S[C@H]1C=C1Br

Energy above the relaxed shape: 0.373 eV

8
positions, forces
S -0.811 1.800 0.468 0.685 -0.987 0.180
C -0.395 0.260 -0.589 0.474 2.302 2.855
C 0.942 -0.360 -0.451 2.690 1.545 -1.589
C -0.017 -0.926 0.120 -2.277 -2.002 0.743
Br -0.638 -2.357 1.017 -0.361 -0.773 0.700
H -0.106 1.376 1.574 -0.488 0.280 -0.786
H -0.964 0.398 -1.434 -0.987 -0.371 -2.027
H 1.978 -0.258 -0.676 0.264 0.006 -0.078

# O/C=C\C1CC1

Energy above the relaxed shape: 2.757 eV

14
positions, forces
O 2.387 -0.272 -0.114 -3.251 2.727 -0.466
C 1.520 -1.213 0.401 -0.695 0.914 -3.381
C 0.230 -1.314 -0.012 3.161 7.170 -0.506
C -0.486 0.041 -0.530 1.705 -8.116 -1.449
C -0.348 1.297 0.074 0.879 6.107 -4.132
C -1.527 0.578 0.274 -8.175 -0.759 0.926
H 1.673 0.410 -0.489 2.743 -1.649 0.848
H 2.105 -2.026 0.572 1.157 -2.485 1.645
H -0.284 -2.036 0.371 -3.423 -4.259 1.802
H -0.711 -0.194 -1.544 -0.115 0.909 -0.823
H -0.431 2.152 -0.742 0.531 -1.382 2.281
H 0.368 1.356 0.784 1.868 0.758 2.322
H -1.818 0.150 1.276 0.596 0.466 -1.313
H -2.561 0.851 -0.405 3.018 -0.402 2.248

# C#CC[C@H]1COC(=O)[C@H]1C(C)C

Energy above the relaxed shape: 1.805 eV

26
positions, forces
C -2.000 3.683 -0.838 2.736 -7.212 0.003
C -1.591 2.505 -0.875 -0.581 3.312 -0.075
C -0.983 1.165 -0.894 -2.268 -0.147 3.300
C -0.467 0.770 0.579 2.102 3.288 -2.155
C -1.483 0.706 1.641 -3.255 1.522 -2.216
O -2.077 -0.526 1.460 1.329 -3.646 -0.788
C -1.062 -1.415 0.832 -5.187 -3.113 1.447
O -1.402 -2.592 0.627 1.521 3.738 0.376
C 0.113 -0.599 0.595 1.440 -0.811 1.466
C 0.949 -1.119 -0.514 3.115 0.639 0.302
C 1.562 -2.487 -0.215 -0.444 -3.197 -0.171
C 2.143 -0.137 -0.717 -0.136 0.684 -2.356
H -2.408 4.575 -0.898 -1.615 3.632 -0.130
H -1.804 0.459 -1.028 0.019 -0.142 -0.681
H -0.243 1.053 -1.622 1.067 -0.117 -1.012
H 0.281 1.557 0.818 -0.220 -0.610 -0.027
H -1.123 0.867 2.584 1.329 0.005 2.522
H -2.358 1.400 1.542 1.036 0.056 -0.208
H 0.749 -0.693 1.525 -0.616 0.079 -0.554
H 0.391 -1.157 -1.407 -0.679 -0.171 -1.136
H 2.227 -2.509 0.719 -1.053 0.249 -1.215
H 2.230 -2.898 -1.089 -1.274 1.050 1.512
H 0.688 -3.312 -0.076 2.166 1.950 -0.184
H 1.818 0.900 -1.028 0.259 -0.970 0.765
H 2.760 -0.444 -1.602 -0.556 -0.093 0.669
H 2.858 -0.089 0.093 -0.234 0.025 0.546